## Bond dissociation enthalpy by substituent (calculated, isolated molecules, 298.15 K, machine-learned potential, ±2 kJ/mol)

substituent      molecule                          product                                   bond dissociation enthalpy (kJ/mol)
carbamoyl        CS(=O)(=O)c1ccc(C(N)=O)cn1        CS(=O)(=O)c1c[c]c(C(N)=O)cn1 + [H]        464.8
tert-butyl       CC(C)(C)c1ccc(S(C)(=O)=O)nc1      CC(C)(C)c1[c]cc(S(C)(=O)=O)nc1 + [H]      465.4
dimethylamino    CN(C)c1ccc(S(C)(=O)=O)nc1         CN(C)c1[c]cc(S(C)(=O)=O)nc1 + [H]         465.9
isopropyl        CC(C)c1ccc(S(C)(=O)=O)nc1         CC(C)c1[c]cc(S(C)(=O)=O)nc1 + [H]         466.4
cyclopropyl      CS(=O)(=O)c1ccc(C2CC2)cn1         CS(=O)(=O)c1c[c]c(C2CC2)cn1 + [H]         468.4
acetyl           CC(=O)c1ccc(S(C)(=O)=O)nc1        CC(=O)c1[c]cc(S(C)(=O)=O)nc1 + [H]        468.5
methylthio       CSc1ccc(S(C)(=O)=O)nc1            CSc1[c]cc(S(C)(=O)=O)nc1 + [H]            468.7
vinyl            C=Cc1ccc(S(C)(=O)=O)nc1           C=Cc1[c]cc(S(C)(=O)=O)nc1 + [H]           468.7
methyl           Cc1ccc(S(C)(=O)=O)nc1             Cc1[c]cc(S(C)(=O)=O)nc1 + [H]             469.6
ethyl            CCc1ccc(S(C)(=O)=O)nc1            CCc1[c]cc(S(C)(=O)=O)nc1 + [H]            469.9
phenyl           CS(=O)(=O)c1ccc(-c2ccccc2)cn1     CS(=O)(=O)c1c[c]c(-c2ccccc2)cn1 + [H]     470.7
H                CS(=O)(=O)c1ccccn1                CS(=O)(=O)c1c[c]ccn1 + [H]                470.9
methoxy          COc1ccc(S(C)(=O)=O)nc1            COc1[c]cc(S(C)(=O)=O)nc1 + [H]            471.0
hydroxymethyl    CS(=O)(=O)c1ccc(CO)cn1            CS(=O)(=O)c1c[c]c(CO)cn1 + [H]            471.1
benzyl           CS(=O)(=O)c1ccc(Cc2ccccc2)cn1     CS(=O)(=O)c1c[c]c(Cc2ccccc2)cn1 + [H]     471.2
aminomethyl      CS(=O)(=O)c1ccc(CN)cn1            CS(=O)(=O)c1c[c]c(CN)cn1 + [H]            471.7
mercapto         CS(=O)(=O)c1ccc(S)cn1             CS(=O)(=O)c1c[c]c(S)cn1 + [H]             472.4
amino            CS(=O)(=O)c1ccc(N)cn1             CS(=O)(=O)c1c[c]c(N)cn1 + [H]             473.3
acetoxy          CC(=O)Oc1ccc(S(C)(=O)=O)nc1       CC(=O)Oc1[c]cc(S(C)(=O)=O)nc1 + [H]       473.8
hydroxy          CS(=O)(=O)c1ccc(O)cn1             CS(=O)(=O)c1c[c]c(O)cn1 + [H]             474.3
formyl           CS(=O)(=O)c1ccc(C=O)cn1           CS(=O)(=O)c1c[c]c(C=O)cn1 + [H]           474.4
acetamido        CC(=O)Nc1ccc(S(C)(=O)=O)nc1       CC(=O)Nc1[c]cc(S(C)(=O)=O)nc1 + [H]       474.7
methoxycarbonyl  COC(=O)c1ccc(S(C)(=O)=O)nc1       COC(=O)c1[c]cc(S(C)(=O)=O)nc1 + [H]       476.0
ethynyl          C#Cc1ccc(S(C)(=O)=O)nc1           C#Cc1[c]cc(S(C)(=O)=O)nc1 + [H]           476.4
bromo            CS(=O)(=O)c1ccc(Br)cn1            CS(=O)(=O)c1c[c]c(Br)cn1 + [H]            476.6
carboxy          CS(=O)(=O)c1ccc(C(=O)O)cn1        CS(=O)(=O)c1c[c]c(C(=O)O)cn1 + [H]        476.7
trifluoromethyl  CS(=O)(=O)c1ccc(C(F)(F)F)cn1      CS(=O)(=O)c1c[c]c(C(F)(F)F)cn1 + [H]      476.9
methylsulfonyl   CS(=O)(=O)c1ccc(S(C)(=O)=O)nc1    CS(=O)(=O)c1[c]cc(S(C)(=O)=O)nc1 + [H]    477.6
chloro           CS(=O)(=O)c1ccc(Cl)cn1            CS(=O)(=O)c1c[c]c(Cl)cn1 + [H]            478.6
cyano            CS(=O)(=O)c1ccc(C#N)cn1           CS(=O)(=O)c1c[c]c(C#N)cn1 + [H]           478.7
fluoro           CS(=O)(=O)c1ccc(F)cn1             CS(=O)(=O)c1c[c]c(F)cn1 + [H]             482.2
nitro            CS(=O)(=O)c1ccc([N+](=O)[O-])cn1  CS(=O)(=O)c1c[c]c([N+](=O)[O-])cn1 + [H]  484.1

substituent      molecule                           product                                    bond dissociation enthalpy (kJ/mol)
tert-butyl       CC(C)(C)CNC(=O)OC[N+](=O)[O-]      CC(C)(C)C[N]C(=O)OC[N+](=O)[O-] + [H]      454.1
methylthio       CSCNC(=O)OC[N+](=O)[O-]            CSC[N]C(=O)OC[N+](=O)[O-] + [H]            455.2
H                CNC(=O)OC[N+](=O)[O-]              C[N]C(=O)OC[N+](=O)[O-] + [H]              455.4
ethyl            CCCNC(=O)OC[N+](=O)[O-]            CCC[N]C(=O)OC[N+](=O)[O-] + [H]            456.5
mercapto         O=C(NCS)OC[N+](=O)[O-]             O=C([N]CS)OC[N+](=O)[O-] + [H]             456.7
isopropyl        CC(C)CNC(=O)OC[N+](=O)[O-]         CC(C)C[N]C(=O)OC[N+](=O)[O-] + [H]         456.7
methyl           CCNC(=O)OC[N+](=O)[O-]             CC[N]C(=O)OC[N+](=O)[O-] + [H]             456.9
cyclopropyl      O=C(NCC1CC1)OC[N+](=O)[O-]         O=C([N]CC1CC1)OC[N+](=O)[O-] + [H]         457.2
dimethylamino    CN(C)CNC(=O)OC[N+](=O)[O-]         CN(C)C[N]C(=O)OC[N+](=O)[O-] + [H]         459.3
amino            NCNC(=O)OC[N+](=O)[O-]             NC[N]C(=O)OC[N+](=O)[O-] + [H]             459.7
phenyl           O=C(NCc1ccccc1)OC[N+](=O)[O-]      O=C([N]Cc1ccccc1)OC[N+](=O)[O-] + [H]      459.7
carbamoyl        NC(=O)CNC(=O)OC[N+](=O)[O-]        NC(=O)C[N]C(=O)OC[N+](=O)[O-] + [H]        459.7
ethynyl          C#CCNC(=O)OC[N+](=O)[O-]           C#CC[N]C(=O)OC[N+](=O)[O-] + [H]           460.1
vinyl            C=CCNC(=O)OC[N+](=O)[O-]           C=CC[N]C(=O)OC[N+](=O)[O-] + [H]           460.3
hydroxymethyl    O=C(NCCO)OC[N+](=O)[O-]            O=C([N]CCO)OC[N+](=O)[O-] + [H]            460.7
aminomethyl      NCCNC(=O)OC[N+](=O)[O-]            NCC[N]C(=O)OC[N+](=O)[O-] + [H]            461.3
cyano            N#CCNC(=O)OC[N+](=O)[O-]           N#CC[N]C(=O)OC[N+](=O)[O-] + [H]           462.1
trifluoromethyl  O=C(NCC(F)(F)F)OC[N+](=O)[O-]      O=C([N]CC(F)(F)F)OC[N+](=O)[O-] + [H]      464.0
benzyl           O=C(NCCc1ccccc1)OC[N+](=O)[O-]     O=C([N]CCc1ccccc1)OC[N+](=O)[O-] + [H]     464.8
methoxy          COCNC(=O)OC[N+](=O)[O-]            COC[N]C(=O)OC[N+](=O)[O-] + [H]            465.1
methoxycarbonyl  COC(=O)CNC(=O)OC[N+](=O)[O-]       COC(=O)C[N]C(=O)OC[N+](=O)[O-] + [H]       465.3
bromo            O=C(NCBr)OC[N+](=O)[O-]            O=C([N]CBr)OC[N+](=O)[O-] + [H]            465.4
hydroxy          O=C(NCO)OC[N+](=O)[O-]             O=C([N]CO)OC[N+](=O)[O-] + [H]             465.5
acetyl           CC(=O)CNC(=O)OC[N+](=O)[O-]        CC(=O)C[N]C(=O)OC[N+](=O)[O-] + [H]        465.6
fluoro           O=C(NCF)OC[N+](=O)[O-]             O=C([N]CF)OC[N+](=O)[O-] + [H]             467.1
chloro           O=C(NCCl)OC[N+](=O)[O-]            O=C([N]CCl)OC[N+](=O)[O-] + [H]            469.3
acetamido        CC(=O)NCNC(=O)OC[N+](=O)[O-]       CC(=O)NC[N]C(=O)OC[N+](=O)[O-] + [H]       470.0
formyl           O=CCNC(=O)OC[N+](=O)[O-]           O=CC[N]C(=O)OC[N+](=O)[O-] + [H]           470.6
carboxy          O=C(O)CNC(=O)OC[N+](=O)[O-]        O=C(O)C[N]C(=O)OC[N+](=O)[O-] + [H]        472.0
acetoxy          CC(=O)OCNC(=O)OC[N+](=O)[O-]       CC(=O)OC[N]C(=O)OC[N+](=O)[O-] + [H]       472.3
nitro            O=C(NC[N+](=O)[O-])OC[N+](=O)[O-]  O=C([N]C[N+](=O)[O-])OC[N+](=O)[O-] + [H]  473.7
methylsulfonyl   CS(=O)(=O)CNC(=O)OC[N+](=O)[O-]    CS(=O)(=O)C[N]C(=O)OC[N+](=O)[O-] + [H]    476.2

substituent      molecule            product                      bond dissociation enthalpy (kJ/mol)
vinyl            C=CCCCCCN           C=C[CH]CCCCN + [H]           356.0
ethynyl          C#CCCCCCN           C#C[CH]CCCCN + [H]           372.2
formyl           NCCCCCC=O           NCCCC[CH]C=O + [H]           377.3
acetamido        CC(=O)NCCCCCN       CC(=O)N[CH]CCCCN + [H]       380.2
acetyl           CC(=O)CCCCCN        CC(=O)[CH]CCCCN + [H]        384.0
dimethylamino    CN(C)CCCCCN         CN(C)[CH]CCCCN + [H]         384.7
amino            NCCCCCN             N[CH]CCCCN + [H]             386.0
cyano            N#CCCCCCN           N#C[CH]CCCCN + [H]           387.7
methylthio       CSCCCCCN            CS[CH]CCCCN + [H]            387.9
mercapto         NCCCCCS             NCCCC[CH]S + [H]             393.1
carboxy          NCCCCCC(=O)O        NCCCC[CH]C(=O)O + [H]        393.4
methoxycarbonyl  COC(=O)CCCCCN       COC(=O)[CH]CCCCN + [H]       396.6
methoxy          COCCCCCN            CO[CH]CCCCN + [H]            398.2
carbamoyl        NCCCCCC(N)=O        NCCCC[CH]C(N)=O + [H]        399.6
nitro            NCCCCC[N+](=O)[O-]  NCCCC[CH][N+](=O)[O-] + [H]  405.6
cyclopropyl      NCCCCCC1CC1         NCCCC[CH]C1CC1 + [H]         406.0
chloro           NCCCCCCl            NCCCC[CH]Cl + [H]            408.2
acetoxy          CC(=O)OCCCCCN       CC(=O)O[CH]CCCCN + [H]       410.8
bromo            NCCCCCBr            NCCCC[CH]Br + [H]            412.3
benzyl           NCCCCCCc1ccccc1     NCCCC[CH]Cc1ccccc1 + [H]     412.4
hydroxymethyl    NCCCCCCO            NCCCC[CH]CO + [H]            413.5
ethyl            CCCCCCCN            CC[CH]CCCCN + [H]            413.9
isopropyl        CC(C)CCCCCN         CC(C)[CH]CCCCN + [H]         414.4
tert-butyl       CC(C)(C)CCCCCN      CC(C)(C)[CH]CCCCN + [H]      415.2
fluoro           NCCCCCF             NCCCC[CH]F + [H]             416.3
aminomethyl      NCCCCCCN            NC[CH]CCCCN + [H]            416.4
methylsulfonyl   CS(=O)(=O)CCCCCN    CS(=O)(=O)[CH]CCCCN + [H]    421.3
trifluoromethyl  NCCCCCC(F)(F)F      NCCCC[CH]C(F)(F)F + [H]      426.9